Computed reaction enthalpies from bond strengths (isolated molecules, 298.15 K, bond dissociation enthalpies in kJ/mol, from a machine-learned potential, ±3 kJ/mol)

CC(=O)Oc1cccc(N(C)C)c1 + ClCl (chlorine) → Cl (hydrogen chloride) + CC(=O)Oc1cc(N(C)C)ccc1Cl; broken H-C in CC(=O)Oc1cccc(N(C)C)c1 480.8, Cl-Cl in ClCl (chlorine) 242.0; formed H-Cl in Cl (hydrogen chloride) 431.1, C-Cl in CC(=O)Oc1cc(N(C)C)ccc1Cl 411.0; ΔH 722.8 - 842.1 = -119.3 kJ/mol